## Bond dissociation enthalpies, calculated (gas phase, 298.15 K, ±0.02 eV)

### CN(CC(=O)O)C(=O)CCO

| bond | radicals formed | bond dissociation enthalpy (eV) |
| --- | --- | --- |
| C-N | [CH3] (methyl radical) + O=C(O)C[N]C(=O)CCO | 3.940 |
| C-N | C[N]C(=O)CCO + [CH2]C(=O)O | 3.749 |
| C-C | [CH2]N(C)C(=O)CCO + O=[C]O | 3.659 |
| C-O | CN(C[C]=O)C(=O)CCO + [OH] (hydroxyl radical) | 4.748 |
| C-N | C[N]CC(=O)O + O=[C]CCO | 4.028 |
| C-C | CN([C]=O)CC(=O)O + [CH2]CO | 3.926 |
| C-C | [CH2]C(=O)N(C)CC(=O)O + [CH2]O | 3.760 |
| C-O | [CH2]CC(=O)N(C)CC(=O)O + [OH] (hydroxyl radical) | 4.254 |
| C-H | [CH2]N(CC(=O)O)C(=O)CCO + [H] (hydrogen atom) | 4.107 |
| C-H | CN([CH]C(=O)O)C(=O)CCO + [H] (hydrogen atom) | 3.814 |
| O-H | CN(CC([O])=O)C(=O)CCO + [H] (hydrogen atom) | 4.817 |
| C-H | CN(CC(=O)O)C(=O)[CH]CO + [H] (hydrogen atom) | 4.200 |
| C-H | CN(CC(=O)O)C(=O)C[CH]O + [H] (hydrogen atom) | 4.131 |
| O-H | CN(CC(=O)O)C(=O)CC[O] + [H] (hydrogen atom) | 4.725 |

### CC(C)(C)C1CCN(S)CC1

| bond | radicals formed | bond dissociation enthalpy (eV) |
| --- | --- | --- |
| C-C | [CH3] (methyl radical) + C[C](C)C1CCN(S)CC1 | 3.723 |
| C-C | C[C](C)C (tert-butyl radical) + SN1CC[CH]CC1 | 3.640 |
| N-S | CC(C)(C)C1CC[N]CC1 + [SH] (sulfanyl radical) | 2.749 |
| C-H | [CH2]C(C)(C)C1CCN(S)CC1 + [H] (hydrogen atom) | 4.406 |
| C-H | CC(C)(C)[C]1CCN(S)CC1 + [H] (hydrogen atom) | 4.235 |
| C-H | CC(C)(C)C1[CH]CN(S)CC1 + [H] (hydrogen atom) | 4.331 |
| C-H | CC(C)(C)C1C[CH]N(S)CC1 + [H] (hydrogen atom) | 4.064 |
| S-H | CC(C)(C)C1CCN([S])CC1 + [H] (hydrogen atom) | 3.055 |

### CCC1CN([N+](=O)[O-])CCO1

| bond | radicals formed | bond dissociation enthalpy (eV) |
| --- | --- | --- |
| C-C | [CH3] (methyl radical) + [CH2]C1CN([N+](=O)[O-])CCO1 | 3.953 |
| C-C | [CH2]C (ethyl radical) + O=[N+]([O-])N1C[CH]OCC1 | 3.875 |
| C-H | [CH2]CC1CN([N+](=O)[O-])CCO1 + [H] (hydrogen atom) | 4.412 |
| C-H | C[CH]C1CN([N+](=O)[O-])CCO1 + [H] (hydrogen atom) | 4.341 |
| C-H | CC[C]1CN([N+](=O)[O-])CCO1 + [H] (hydrogen atom) | 4.187 |
| C-H | CCC1[CH]N([N+](=O)[O-])CCO1 + [H] (hydrogen atom) | 4.108 |
| C-H | CCC1CN([N+](=O)[O-])[CH]CO1 + [H] (hydrogen atom) | 4.090 |
| C-H | CCC1CN([N+](=O)[O-])C[CH]O1 + [H] (hydrogen atom) | 4.229 |
| N-N | CCC1C[N]CCO1 + O=[N+][O-] | 2.074 |

### CSCSSCc1ccc(N)cc1

| bond | radicals formed | bond dissociation enthalpy (eV) |
| --- | --- | --- |
| C-S | [CH3] (methyl radical) + Nc1ccc(CSSC[S])cc1 | 3.242 |
| C-S | C[S] + [CH2]SSCc1ccc(N)cc1 | 3.006 |
| C-S | [CH2]SC + Nc1ccc(CS[S])cc1 | 2.333 |
| S-S | CSC[S] + Nc1ccc(C[S])cc1 | 2.964 |
| C-S | CSCS[S] + [CH2]c1ccc(N)cc1 | 2.148 |
| C-C | [CH2]SSCSC + Nc1cc[c]cc1 | 4.386 |
| C-N | CSCSSCc1cc[c]cc1 + [NH2] (amino radical) | 4.541 |
| C-H | [CH2]SCSSCc1ccc(N)cc1 + [H] (hydrogen atom) | 4.093 |
| C-H | CS[CH]SSCc1ccc(N)cc1 + [H] (hydrogen atom) | 3.866 |
| C-H | CSCSS[CH]c1ccc(N)cc1 + [H] (hydrogen atom) | 3.733 |
| C-H | CSCSSCc1[c]cc(N)cc1 + [H] (hydrogen atom) | 4.900 |
| C-H | CSCSSCc1c[c]c(N)cc1 + [H] (hydrogen atom) | 4.910 |
| N-H | CSCSSCc1ccc([NH])cc1 + [H] (hydrogen atom) | 3.935 |

### COc1ccc(CNC(=O)CC(C)(C)C)cc1

| bond | radicals formed | bond dissociation enthalpy (eV) |
| --- | --- | --- |
| C-O | [CH3] (methyl radical) + CC(C)(C)CC(=O)NCc1ccc([O])cc1 | 2.802 |
| C-O | C[O] (methoxy radical) + CC(C)(C)CC(=O)NCc1cc[c]cc1 | 4.419 |
| C-C | COc1cc[c]cc1 + [CH2]NC(=O)CC(C)(C)C | 4.246 |
| C-N | [CH2]c1ccc(OC)cc1 + CC(C)(C)CC([NH])=O | 3.658 |
| C-N | COc1ccc(C[NH])cc1 + CC(C)(C)C[C]=O | 4.239 |
| C-C | COc1ccc(CN[C]=O)cc1 + [CH2]C(C)(C)C | 3.855 |
| C-C | [CH2]C(=O)NCc1ccc(OC)cc1 + C[C](C)C (tert-butyl radical) | 3.648 |
| C-C | COc1ccc(CNC(=O)C[C](C)C)cc1 + [CH3] (methyl radical) | 3.770 |
| C-H | [CH2]Oc1ccc(CNC(=O)CC(C)(C)C)cc1 + [H] (hydrogen atom) | 4.233 |
| C-H | COc1[c]cc(CNC(=O)CC(C)(C)C)cc1 + [H] (hydrogen atom) | 4.873 |
| C-H | COc1c[c]c(CNC(=O)CC(C)(C)C)cc1 + [H] (hydrogen atom) | 4.866 |
| C-H | COc1ccc([CH]NC(=O)CC(C)(C)C)cc1 + [H] (hydrogen atom) | 3.617 |
| N-H | COc1ccc(C[N]C(=O)CC(C)(C)C)cc1 + [H] (hydrogen atom) | 4.664 |
| C-H | COc1ccc(CNC(=O)[CH]C(C)(C)C)cc1 + [H] (hydrogen atom) | 4.157 |
| C-H | [CH2]C(C)(C)CC(=O)NCc1ccc(OC)cc1 + [H] (hydrogen atom) | 4.419 |

### CC(=O)NCC(=O)COC(C)=O

| bond | radicals formed | bond dissociation enthalpy (eV) |
| --- | --- | --- |
| C-C | [CH3] (methyl radical) + CC(=O)OCC(=O)CN[C]=O | 3.874 |
| C-N | C[C]=O (acetyl radical) + CC(=O)OCC(=O)C[NH] | 4.218 |
| C-N | CC([NH])=O + [CH2]C(=O)COC(C)=O | 3.943 |
| C-C | [CH2]NC(C)=O + CC(=O)OC[C]=O | 3.430 |
| C-C | CC(=O)NC[C]=O + [CH2]OC(C)=O | 3.641 |
| C-O | [CH2]C(=O)CNC(C)=O + CC([O])=O | 3.501 |
| C-O | CC(=O)NCC(=O)C[O] + C[C]=O (acetyl radical) | 4.344 |
| C-C | CC(=O)NCC(=O)CO[C]=O + [CH3] (methyl radical) | 4.195 |
| C-H | [CH2]C(=O)NCC(=O)COC(C)=O + [H] (hydrogen atom) | 4.272 |
| N-H | CC(=O)[N]CC(=O)COC(C)=O + [H] (hydrogen atom) | 4.733 |
| C-H | CC(=O)N[CH]C(=O)COC(C)=O + [H] (hydrogen atom) | 3.510 |
| C-H | CC(=O)NCC(=O)[CH]OC(C)=O + [H] (hydrogen atom) | 3.993 |
| C-H | [CH2]C(=O)OCC(=O)CNC(C)=O + [H] (hydrogen atom) | 4.281 |

### CC(O)c1c[nH]cn1

| bond | radicals formed | bond dissociation enthalpy (eV) |
| --- | --- | --- |
| C-C | [CH3] (methyl radical) + O[CH]c1c[nH]cn1 | 3.287 |
| C-O | C[CH]c1c[nH]cn1 + [OH] (hydroxyl radical) | 3.717 |
| C-C | C[CH]O + [c]1c[nH]cn1 | 4.611 |
| C-H | [CH2]C(O)c1c[nH]cn1 + [H] (hydrogen atom) | 4.476 |
| C-H | C[C](O)c1c[nH]cn1 + [H] (hydrogen atom) | 3.572 |
| O-H | CC([O])c1c[nH]cn1 + [H] (hydrogen atom) | 4.638 |
| C-H | CC(O)c1[c][nH]cn1 + [H] (hydrogen atom) | 5.233 |
| N-H | CC(O)C1=C[N]C=N1 + [H] (hydrogen atom) | 4.091 |
| C-H | CC(O)c1c[nH][c]n1 + [H] (hydrogen atom) | 5.074 |

### C=CC(OC(=O)CCN)Oc1ccccc1

| bond | radicals formed | bond dissociation enthalpy (eV) |
| --- | --- | --- |
| C-C | [CH]=C (vinyl radical) + NCCC(=O)O[CH]Oc1ccccc1 | 4.449 |
| C-O | C=C[CH]Oc1ccccc1 + NCCC([O])=O | 3.298 |
| C-O | C=CC([O])Oc1ccccc1 + NCC[C]=O | 4.284 |
| C-C | C=CC(O[C]=O)Oc1ccccc1 + [CH2]CN | 4.117 |
| C-C | [CH2]C(=O)OC(C=C)Oc1ccccc1 + [CH2]N | 3.467 |
| C-N | [CH2]CC(=O)OC(C=C)Oc1ccccc1 + [NH2] (amino radical) | 3.750 |
| C-O | C=C[CH]OC(=O)CCN + [O]c1ccccc1 (phenoxy radical) | 2.365 |
| C-O | C=CC([O])OC(=O)CCN + [c]1ccccc1 (phenyl radical) | 4.388 |
| C-H | [CH]=CC(OC(=O)CCN)Oc1ccccc1 + [H] (hydrogen atom) | 4.858 |
| C-H | C=[C]C(OC(=O)CCN)Oc1ccccc1 + [H] (hydrogen atom) | 4.838 |
| C-H | C=C[C](OC(=O)CCN)Oc1ccccc1 + [H] (hydrogen atom) | 3.818 |
| C-H | C=CC(OC(=O)[CH]CN)Oc1ccccc1 + [H] (hydrogen atom) | 4.118 |
| C-H | C=CC(OC(=O)C[CH]N)Oc1ccccc1 + [H] (hydrogen atom) | 3.975 |
| N-H | C=CC(OC(=O)CC[NH])Oc1ccccc1 + [H] (hydrogen atom) | 4.361 |
| C-H | C=CC(OC(=O)CCN)Oc1[c]cccc1 + [H] (hydrogen atom) | 4.932 |
| C-H | C=CC(OC(=O)CCN)Oc1c[c]ccc1 + [H] (hydrogen atom) | 4.877 |
| C-H | C=CC(OC(=O)CCN)Oc1cc[c]cc1 + [H] (hydrogen atom) | 4.923 |